Proton affinities of CC#CC(CC=O)CC(N)=O, calculated (isolated molecules, 298.15 K, ±2 kJ/mol)

ion formed: atom, proton affinity (kJ/mol)
CC#CC(CC=O)CC(N)=[OH+]: O, 926.7